Calculated electron affinities of radicals (gas phase, 298.15 K, machine-learned potential, ±0.5 kcal/mol):

radical: anion; electron affinity (kcal/mol)
- N#C[CH]C(=O)NCCO: N#C[CH-]C(=O)NCCO; 69.8
- N#CCC(=O)[N]CCO: N#CCC(=O)[N-]CCO; 84.2